## Electron affinities of radicals, computed (gas phase, 298.15 K, from a machine-learned potential, ±2 kJ/mol)

radical: anion | electron affinity (kJ/mol)
O=C(O)C([N]B(O)O)C1CO1: O=C(O)C([N-]B(O)O)C1CO1 | 263
[O]B(O)NC(C(=O)O)C1CO1: O=C(O)C(NB([O-])O)C1CO1 | 350
[O]C(=O)C(NB(O)O)C1CO1: O=C([O-])C(NB(O)O)C1CO1 | 401